**Geometry (calculated, isolated molecules, Å, at the energy minimum)**

17
C5H7N3O2
C -2.17 0.86 1.16
N 0.80 -0.50 0.63
C 0.08 0.48 0.14
H -0.27 1.60 1.87
C -0.77 1.42 0.92
H -2.11 -0.08 1.70
H -2.69 0.67 0.22
H -2.77 1.55 1.74
N 0.15 0.49 -1.23
O 2.66 -2.70 -1.40
H 1.21 -0.75 -2.65
H -0.83 2.37 0.39
C 1.34 -1.11 -0.45
H -0.31 1.15 -1.84
C 0.97 -0.53 -1.63
O 2.48 -2.67 0.77
N 2.23 -2.24 -0.34
SMILES: CCc1nc([N+](=O)[O-])c[nH]1

17
C5H8BrN3
C -1.35 -1.59 -0.32
C 1.11 1.07 0.16
C -0.00 -0.45 -1.98
H 1.78 1.28 -0.65
H 0.92 -1.03 -1.87
H -1.93 -1.42 0.58
H -0.61 -2.37 -0.13
C -0.05 0.33 0.25
H 2.05 2.18 1.74
N 1.30 1.59 1.43
H -2.02 -1.93 -1.11
N -0.74 -0.34 -0.74
N -0.54 0.37 1.54
H -0.63 -0.93 -2.73
Br 0.18 1.56 4.00
H 0.26 0.55 -2.35
C 0.29 1.13 2.19
SMILES: CN(C)c1c[nH]c(Br)n1

20
C6H8F3N3
H -2.89 -0.59 0.43
F 2.34 1.95 -2.81
C 1.20 0.68 -1.24
H -2.64 -1.49 1.91
H -0.53 -2.38 2.42
F 3.03 -0.08 -2.49
H -2.24 0.23 1.86
C -0.92 0.87 -0.70
H 0.90 -1.89 1.50
C -2.23 -0.70 1.29
H 0.16 -0.76 2.66
N -0.91 -1.08 0.85
H -1.91 1.27 -0.70
N 1.00 -0.28 -0.37
F 3.41 1.43 -1.01
C 2.51 0.98 -1.88
N 0.09 1.40 -1.49
C -0.33 -0.18 -0.02
C -0.04 -1.55 1.92
H 0.01 2.17 -2.13
SMILES: CN(C)c1c[nH]c(C(F)(F)F)n1